Calculated bond strengths (gas phase, 298.15 K, from a machine-learned potential, ±0.5 kcal/mol):

**COc1cc(Br)ccc1NC(C)=O**

bond: radicals formed | bond dissociation enthalpy (kcal/mol)
C-O: methyl radical, [CH3] + CC(=O)Nc1ccc(Br)cc1[O] | 58.1
C-N: COc1cc(Br)ccc1[NH] + acetyl radical, C[C]=O | 82.0
C-Br: COc1c[c]ccc1NC(C)=O + bromine atom, [Br] | 82.6
C-C: COc1cc(Br)ccc1N[C]=O + methyl radical, [CH3] | 88.3
N-H: COc1cc(Br)ccc1[N]C(C)=O + hydrogen atom, [H] | 97.3
C-H: [CH2]C(=O)Nc1ccc(Br)cc1OC + hydrogen atom, [H] | 97.8
C-H: [CH2]Oc1cc(Br)ccc1NC(C)=O + hydrogen atom, [H] | 98.5
C-O: methoxy radical, C[O] + CC(=O)Nc1[c]cc(Br)cc1 | 103.6
C-N: COc1[c]ccc(Br)c1 + CC([NH])=O | 111.4
C-H: COc1cc(Br)c[c]c1NC(C)=O + hydrogen atom, [H] | 113.5
C-H: COc1[c]c(Br)ccc1NC(C)=O + hydrogen atom, [H] | 114.0
C-H: COc1cc(Br)[c]cc1NC(C)=O + hydrogen atom, [H] | 114.7

**COc1cc(CN)ccc1S**

C-O: methyl radical, [CH3] + NCc1ccc(S)c([O])c1 | 58.6
C-N: [CH2]c1ccc(S)c(OC)c1 + amino radical, [NH2] | 72.5
C-H: COc1cc([CH]N)ccc1S + hydrogen atom, [H] | 80.4
S-H: COc1cc(CN)ccc1[S] + hydrogen atom, [H] | 80.8
C-S: COc1[c]ccc(CN)c1 + sulfanyl radical, [SH] | 89.0
C-C: COc1c[c]ccc1S + [CH2]N | 96.1
C-H: [CH2]Oc1cc(CN)ccc1S + hydrogen atom, [H] | 98.1
N-H: COc1cc(C[NH])ccc1S + hydrogen atom, [H] | 99.9
C-O: methoxy radical, C[O] + NCc1c[c]c(S)cc1 | 102.8
C-H: COc1[c]c(CN)ccc1S + hydrogen atom, [H] | 112.6
C-H: COc1cc(CN)c[c]c1S + hydrogen atom, [H] | 113.1
C-H: COc1cc(CN)[c]cc1S + hydrogen atom, [H] | 113.5

**COc1cc(N)ccc1C=O**

C-O: methyl radical, [CH3] + Nc1ccc(C=O)c([O])c1 | 65.2
C-H: COc1cc(N)ccc1[C]=O + hydrogen atom, [H] | 91.1
N-H: COc1cc([NH])ccc1C=O + hydrogen atom, [H] | 91.7
C-H: [CH2]Oc1cc(N)ccc1C=O + hydrogen atom, [H] | 97.9
C-C: COc1[c]ccc(N)c1 + formyl radical, [CH]=O | 100.8
C-O: methoxy radical, C[O] + Nc1c[c]c(C=O)cc1 | 101.4
C-N: COc1c[c]ccc1C=O + amino radical, [NH2] | 105.7
C-H: COc1[c]c(N)ccc1C=O + hydrogen atom, [H] | 113.3
C-H: COc1cc(N)[c]cc1C=O + hydrogen atom, [H] | 114.2
C-H: COc1cc(N)c[c]c1C=O + hydrogen atom, [H] | 114.7

**COc1cc(OC(C)=O)ccc1OC(C)=O**

C-O: methyl radical, [CH3] + CC(=O)Oc1ccc(OC(C)=O)c([O])c1 | 63.6
C-O: COc1cc(OC(C)=O)ccc1[O] + acetyl radical, C[C]=O | 73.3
C-O: COc1cc([O])ccc1OC(C)=O + acetyl radical, C[C]=O | 73.8
C-C: COc1cc(O[C]=O)ccc1OC(C)=O + methyl radical, [CH3] | 93.9
C-C: COc1cc(OC(C)=O)ccc1O[C]=O + methyl radical, [CH3] | 95.5
C-H: [CH2]Oc1cc(OC(C)=O)ccc1OC(C)=O + hydrogen atom, [H] | 98.2
C-H: [CH2]C(=O)Oc1ccc(OC(C)=O)c(OC)c1 + hydrogen atom, [H] | 98.5
C-H: [CH2]C(=O)Oc1ccc(OC(C)=O)cc1OC + hydrogen atom, [H] | 98.7
C-O: COc1[c]ccc(OC(C)=O)c1 + CC([O])=O | 99.4
C-O: COc1c[c]ccc1OC(C)=O + CC([O])=O | 100.0
C-O: methoxy radical, C[O] + CC(=O)Oc1[c]cc(OC(C)=O)cc1 | 102.3
C-H: COc1[c]c(OC(C)=O)ccc1OC(C)=O + hydrogen atom, [H] | 112.9
C-H: COc1cc(OC(C)=O)c[c]c1OC(C)=O + hydrogen atom, [H] | 115.0
C-H: COc1cc(OC(C)=O)[c]cc1OC(C)=O + hydrogen atom, [H] | 115.8